Relaxed molecules, calculated positions (Å). Atoms in the order of the SMILES, hydrogens last

Positions:
C1 -0.759 -1.718 -2.362
C2 -0.601 -1.486 -0.890
O3 -1.358 -1.954 -0.063
C4 0.548 -0.618 -0.428
N5 1.263 -0.074 -1.332
C6 0.702 -0.448 1.060
C7 -0.249 0.614 1.605
C8 0.165 2.003 1.208
O9 1.209 2.305 0.689
O10 -0.777 2.911 1.525
H11 0.145 -2.169 -2.767
H12 -1.617 -2.361 -2.530
H13 -0.884 -0.766 -2.875
H14 1.974 0.521 -0.907
H15 0.479 -1.395 1.547
H16 1.730 -0.166 1.280
H17 -0.271 0.588 2.696
H18 -1.272 0.440 1.276
H19 -0.426 3.772 1.265

Bonds of each atom but hydrogen, with their lengths:
C1: C2 1.499, H11 1.088, H12 1.085, H13 1.089
C2: C1 1.499, O3 1.215, C4 1.512
O3: C2 1.215
C4: C2 1.512, N5 1.275, C6 1.506
N5: C4 1.275, H14 1.020
C6: C4 1.506, C7 1.526, H15 1.088, H16 1.088
C7: C6 1.526, C8 1.503, H17 1.092, H18 1.089
C8: C7 1.503, O9 1.204, O10 1.346
O9: C8 1.204
O10: C8 1.346, H19 0.965

Double bonds: C2=O3, C4=N5, C8=O9

SMILES: CC(=O)C(=N)CCC(=O)O

---

Positions:
C1 2.608 -0.639 -0.436
C2 2.009 0.187 0.666
O3 2.549 0.361 1.736
C4 0.681 0.832 0.410
O5 0.253 0.922 -0.954
C6 -0.454 0.041 -0.090
C7 -1.846 0.439 0.234
C8 -2.970 -0.321 -0.307
O9 -2.556 -0.487 1.052
H10 1.899 -1.381 -0.801
H11 3.504 -1.125 -0.070
H12 2.846 0.008 -1.279
H13 0.473 1.699 1.026
H14 -0.311 -1.017 -0.286
H15 -1.988 1.485 0.485
H16 -3.926 0.167 -0.437
H17 -2.772 -1.168 -0.951

Bonds of each atom but hydrogen, with their lengths:
C1: C2 1.502, H10 1.089, H11 1.083, H12 1.089
C2: C1 1.502, O3 1.211, C4 1.498
O3: C2 1.211
C4: C2 1.498, O5 1.432, C6 1.471, H13 1.084
O5: C4 1.432, C6 1.422
C6: C4 1.471, O5 1.422, C7 1.484, H14 1.085
C7: C6 1.484, C8 1.461, O9 1.425, H15 1.085
C8: C7 1.461, O9 1.430, H16 1.081, H17 1.082
O9: C7 1.425, C8 1.430

Double bond: C2=O3

SMILES: CC(=O)[C@H]1O[C@@H]1[C@H]1CO1